## Bond dissociation enthalpy by substituent, calculated (gas phase, 298.15 K, from a machine-learned potential, ±2 kJ/mol)

substituent: molecule; product; bond dissociation enthalpy (kJ/mol)
phenyl: NC(=O)CC(O)Cc1ccccc1; NC(=O)CC(O)[CH]c1ccccc1 + [H]; 376.4
ethynyl: C#CCC(O)CC(N)=O; C#C[CH]C(O)CC(N)=O + [H]; 379.4
formyl: NC(=O)CC(O)CC=O; NC(=O)CC(O)[CH]C=O + [H]; 385.3
dimethylamino: CN(C)CC(O)CC(N)=O; CN(C)[CH]C(O)CC(N)=O + [H]; 395.0
nitroamino: NC(=O)CC(O)CN[N+](=O)[O-]; NC(=O)CC(O)[CH]N[N+](=O)[O-] + [H]; 397.0
hydroxy: NC(=O)CC(O)CO; NC(=O)CC(O)[CH]O + [H]; 400.1
carboxy: NC(=O)CC(O)CC(=O)O; NC(=O)CC(O)[CH]C(=O)O + [H]; 400.5
methoxycarbonyl: COC(=O)CC(O)CC(N)=O; COC(=O)[CH]C(O)CC(N)=O + [H]; 404.3
carbamoyl: NC(=O)CC(O)CC(N)=O; NC(=O)[CH]C(O)CC(N)=O + [H]; 405.9
phosphonooxy: NC(=O)CC(O)COP(=O)(O)O; NC(=O)CC(O)[CH]OP(=O)(O)O + [H]; 408.4
nitro: NC(=O)CC(O)C[N+](=O)[O-]; NC(=O)CC(O)[CH][N+](=O)[O-] + [H]; 411.9
chloro: NC(=O)CC(O)CCl; NC(=O)CC(O)[CH]Cl + [H]; 414.7
isopropyl: CC(C)CC(O)CC(N)=O; CC(C)[CH]C(O)CC(N)=O + [H]; 415.6
bromo: NC(=O)CC(O)CBr; NC(=O)CC(O)[CH]Br + [H]; 418.4
aminomethyl: NCCC(O)CC(N)=O; NC[CH]C(O)CC(N)=O + [H]; 422.6
fluoro: NC(=O)CC(O)CF; NC(=O)CC(O)[CH]F + [H]; 423.3
hydroxymethyl: NC(=O)CC(O)CCO; NC(=O)CC(O)[CH]CO + [H]; 423.8
methylsulfonyl: CS(=O)(=O)CC(O)CC(N)=O; CS(=O)(=O)[CH]C(O)CC(N)=O + [H]; 425.2
trifluoromethyl: NC(=O)CC(O)CC(F)(F)F; NC(=O)CC(O)[CH]C(F)(F)F + [H]; 429.3
H: CC(O)CC(N)=O; [CH2]C(O)CC(N)=O + [H]; 430.2